Computed bonds broken and formed (gas phase, 298.15 K, bond dissociation enthalpies in kcal/mol, ±0.6 kcal/mol)

FC(F)c1ccon1 + hydrogen fluoride, F → Fc1cc(C(F)F)no1 + hydrogen, [H][H]
Broken: C-H in FC(F)c1ccon1 119.5, F-H in hydrogen fluoride, F 136.3
Formed: C-F in Fc1cc(C(F)F)no1 129.4, H-H in hydrogen, [H][H] 104.1
ΔH = 255.8 - 233.5 = 22.3 kcal/mol

Cc1ccc(C(Cl)CC(F)(F)F)cc1 + water, O → Cc1ccc(O)cc1 + FC(F)(F)CCCl
Broken: C-C in Cc1ccc(C(Cl)CC(F)(F)F)cc1 100.1, O-H in water, O 118.6
Formed: C-O in Cc1ccc(O)cc1 111.2, C-H in FC(F)(F)CCCl 98.1
ΔH = 218.7 - 209.3 = 9.4 kcal/mol

CC(C)c1nc(Cc2ccccc2)c[nH]1 + bromine, BrBr → CC(Br)c1nc(Cc2ccccc2)c[nH]1 + bromomethane, CBr
Broken: C-C in CC(C)c1nc(Cc2ccccc2)c[nH]1 76.2, Br-Br in bromine, BrBr 46.0
Formed: C-Br in CC(Br)c1nc(Cc2ccccc2)c[nH]1 58.8, C-Br in bromomethane, CBr 70.2
ΔH = 122.2 - 129.0 = -6.8 kcal/mol